# Calculated conformers (isolated molecules, atoms numbered as in the SMILES, hydrogens last, from a machine-learned potential, ±0.1 kcal/mol)

## O[C@H]1C[C@H](OC[C@@H]2CCc3ccccc3SC2)S[C@@H]1Br

| conformer | shape | relative energy (kcal/mol) |
| --- | --- | --- |
| 1 | H21-O1-C2-C3 173°; C3-C4-O5-C6 176°; C4-O5-C6-C7 169°; O5-C6-C7-C8 63° | 0.00 |
| 2 | H21-O1-C2-C3 172°; C3-C4-O5-C6 176°; C4-O5-C6-C7 166°; O5-C6-C7-C8 63° | 0.03 |
| 3 | H21-O1-C2-C3 -66°; C3-C4-O5-C6 175°; C4-O5-C6-C7 -73°; O5-C6-C7-C8 -56° | 1.65 |
| 4 | H21-O1-C2-C3 69°; C3-C4-O5-C6 174°; C4-O5-C6-C7 -176°; O5-C6-C7-C8 -174° | 2.34 |
| 5 | H21-O1-C2-C3 177°; C3-C4-O5-C6 -55°; C4-O5-C6-C7 -160°; O5-C6-C7-C8 -59° | 2.52 |

## O[C@H]1C[C@@H](OC[C@H]2CCc3ccccc3SC2)S[C@H]1Br

| conformer | shape | relative energy (kcal/mol) |
| --- | --- | --- |
| 1 | H21-O1-C2-C3 -41°; C3-C4-O5-C6 -176°; C4-O5-C6-C7 -179°; O5-C6-C7-C8 -65°; hydrogen bond O1-H···O5 2.00 Å | 0.00 |
| 2 | H21-O1-C2-C3 -41°; C3-C4-O5-C6 -176°; C4-O5-C6-C7 -176°; O5-C6-C7-C8 -64°; hydrogen bond O1-H···O5 1.98 Å | 0.01 |
| 3 | H21-O1-C2-C3 -40°; C3-C4-O5-C6 -180°; C4-O5-C6-C7 71°; O5-C6-C7-C8 53°; hydrogen bond O1-H···O5 1.98 Å | 1.32 |
| 4 | H21-O1-C2-C3 -168°; C3-C4-O5-C6 59°; C4-O5-C6-C7 174°; O5-C6-C7-C8 60° | 3.47 |